Calculated reaction thermochemistry (gas phase, 298.15 K, ±0.4 to 0.9 kcal/mol)

reaction: type, ΔH (kcal/mol), Gibbs energy of reaction (kcal/mol)
COP(=O)(CC(=O)CC(C)(C)C)OC + hydrogen cyanide (C#N) = COP(=O)(CC(O)(C#N)CC(C)(C)C)OC: addition of hydrogen cyanide to the carbonyl group, -9.8, 1.9
COP(=O)(CC(=O)CC(C)(C)C)OC + methane (C) = CCC(C)(C)C + COP(=O)(CC=O)OC: exchange of groups with methane, 12.0, 8.2
O=C(C=CO)CS + hydrogen bromide (Br) = O=C(CS)CC(O)Br: addition of hydrogen bromide to the C=C bond, -7.7, 2.9
O=C(C=CO)CS + methylamine (CN) = CN=C(C=CO)CS + water (O): imine formation with methylamine, -0.7, 0.3
COc1ccc(S(C)(=O)=O)cc1S(N)(=O)=O + chlorine (ClCl) = COc1ccc(S(C)(=O)=O)c(Cl)c1S(N)(=O)=O + hydrogen chloride (Cl): chlorination of the aromatic ring, -16.7, -15.5
COc1ccc(S(C)(=O)=O)cc1S(N)(=O)=O + chlorine (ClCl) = COc1cc(Cl)c(S(C)(=O)=O)cc1S(N)(=O)=O + hydrogen chloride (Cl): chlorination of the aromatic ring, -25.0, -24.1
B(CC1CC1)C1CCC1 + chlorine (ClCl) = ClC1CC(BCC2CC2)C1 + hydrogen chloride (Cl): chlorination of a saturated carbon, -33.2, -32.4
B(CC1CC1)C1CCC1 + hydrogen ([H][H]) = CCCCBC1CCC1: opening of the three-membered ring with hydrogen, -35.8, -27.9
BC + chlorine (ClCl) = BCCl + hydrogen chloride (Cl): chlorination of a saturated carbon, -26.5, -25.7
BCB(O)O + chlorine (ClCl) = BC(Cl)B(O)O + hydrogen chloride (Cl): chlorination of a saturated carbon, -27.9, -27.1
BCBr + ammonia (N) = BCN + hydrogen bromide (Br): exchange of bromine for amino, 5.9, 6.8